Enthalpies of isomers, computed (isolated molecules, 298.15 K)

**C6H8F2O2S (±0.5 kcal/mol)**

isomer: enthalpy above the lowest of these (kcal/mol)
CC(=O)COC(=S)CC(F)F: 0.0
CC(=O)CC(=S)OCC(F)F: 1.0
CSCOC(=O)/C=C/C(F)F: 1.6
CS[C@H](O)/C=C/C(=O)C(F)F: 12.1
C[S@](=O)CC(=O)/C=C/C(F)F: 22.3
C[S@](=O)[C@H](C=O)/C=C/C(F)F: 28.8
C[S@](=O)/C=C\[C@@H](C=O)C(F)F: 29.3
CS(=O)(=O)[C@H]1C=C(C(F)F)C1: 30.3

**C14H18ClN3OS2 (±0.3 kcal/mol)**

C#C[C@H]1CSCC[C@@]1(SC[C@]1(Cl)CCN[C@@H]1C#N)C(N)=O: 0.0
C#C[C@H]1CSCC[C@@]1(SC[C@@]1(Cl)CCN[C@H]1C#N)C(N)=O: 0.3
C#C[C@H]1CSCC[C@]1(SC[C@]1(Cl)CCN[C@@H]1C#N)C(N)=O: 1.4
C#C[C@H]1CSCC[C@@]1(SC[C@]1(Cl)CCN[C@H]1C#N)C(N)=O: 2.7

**C7H11NOSi (±0.2 kcal/mol)**

NC(=O)/C=C/C=C/C=C/[SiH3]: 0.0
NC(=O)/C=C/C=C\C=C\[SiH3]: 1.6
NC(=O)/C=C/C=C/C=C\[SiH3]: 1.6
NC(=O)/C=C/C=C\C=C/[SiH3]: 3.3

**C9H12O3 (±0.2 kcal/mol)**

COC(=O)/C(=C\[C@H]1CO1)C1CC1: 0.0
COC(=O)/C(=C/[C@H]1CO1)C1CC1: 0.1

**C6H9ClO (±0.18 kcal/mol)**

C=C(/C=C/CO)CCl: 0.0
C=C(/C=C\CO)CCl: 3.0

**C5H13N3Si (±0.4 kcal/mol)**

C[Si](C)(C)CCN=[N+]=[N-]: 0.0
C[C@H](N=[N+]=[N-])[Si](C)(C)C: 1.0
CN(C)[C@](N)(C#N)C[SiH3]: 7.5
CN(C)C[C@](N)([SiH3])C#N: 12.1

**C10H9N3O4S (±0.8 kcal/mol)**

COC(=O)c1cc(S(N)(=O)=O)c2ncncc2c1: 0.0
COC(=O)Nc1c(C(=O)OC)ccc2snnc12: 3.0
NS(=O)(=O)c1cnc(C(=O)Oc2ccccc2)[nH]1: 6.9
CS(=O)(=O)c1ccccc1OC(=O)c1cn[nH]n1: 29.6
NS(=O)(=O)c1ccoc1CC(=O)c1ccnnc1: 49.6
CS(=O)(=O)c1cnn(CO)c1C#Cc1cocn1: 77.0
CS(=O)(=O)c1cc(-c2ccc([N+](=O)[O-])cc2)[nH]n1: 83.9

**C8H14F3NO2 (±0.2 kcal/mol)**

ON[C@H]1CCOCCC[C@H]1C(F)(F)F: 0.0
ON[C@H]1CCOCCC[C@@H]1C(F)(F)F: 1.4